**Electron affinities of radicals, calculated (isolated molecules, 298.15 K, ±2 kJ/mol)**

radical: anion; electron affinity (kJ/mol)
[O]C(=O)CC1CCC1C1CCC1: O=C([O-])CC1CCC1C1CCC1; 332.4
O=C(O)[CH]C1CCC1C1CCC1: O=C(O)[CH-]C1CCC1C1CCC1; 177.9